**Geometry of CC(C)(C)c1cccc(NC(=O)CCl)c1, C12H16ClNO (computed, gas phase, Å, at the energy minimum)**

Rotational constants (GHz): 1.124, 0.250, 0.214

31
C12H16ClNO
H 2.2176 -3.0252 0.7281
C 0.3145 -0.8418 2.6037
H -4.1134 2.7081 -2.0099
H -0.5864 -0.2445 2.4715
C -2.2815 2.1682 -1.0827
C -0.4683 -2.5500 0.9543
H -0.8467 2.6031 -2.4106
N -1.0502 2.0165 -1.6174
C 0.6790 -1.6031 1.3242
H -1.3936 -2.0053 0.7729
C -0.1656 0.2296 -0.1757
H 1.3123 1.9777 -2.6839
C 0.8964 -0.6068 0.1897
C 2.1034 -0.4954 -0.4957
H -3.3993 3.9732 -0.9997
H 2.7680 -1.8181 1.9003
H 1.7177 -3.1359 2.4144
H 0.1383 -1.5462 3.4182
H -0.2255 -3.1151 0.0539
H -1.1124 0.1736 0.3340
C 1.1985 1.2558 -1.8853
C -0.0161 1.1530 -1.2035
C 1.9246 -2.4408 1.6008
C 2.2491 0.4319 -1.5262
H -0.6443 -3.2565 1.7668
O -2.7328 1.5666 -0.1256
H 3.1918 0.5091 -2.0497
C -3.1883 3.2034 -1.7350
H 1.1244 -0.1736 2.8974
H 2.9415 -1.1243 -0.2381
Cl -2.5525 4.0129 -3.1911